Computed conformers of COC(=O)CBCCO (gas phase, atoms numbered as in the SMILES, hydrogens last, machine-learned potential, ±0.1 kcal/mol):

conformer: shape | ΔE (kcal/mol)
1: C1-O2-C3-O4 -2°; O2-C3-C5-B6 -85°; C3-C5-B6-C7 -160°; C5-B6-C7-C8 -138°; B6-C7-C8-O9 58° | 0.00
2: C1-O2-C3-O4 1°; O2-C3-C5-B6 79°; C3-C5-B6-C7 165°; C5-B6-C7-C8 130°; B6-C7-C8-O9 -54° | 0.01
3: C1-O2-C3-O4 1°; O2-C3-C5-B6 86°; C3-C5-B6-C7 178°; C5-B6-C7-C8 1°; B6-C7-C8-O9 -180° | 0.81
4: C1-O2-C3-O4 -1°; O2-C3-C5-B6 -89°; C3-C5-B6-C7 161°; C5-B6-C7-C8 158°; B6-C7-C8-O9 178° | 1.21
5: C1-O2-C3-O4 1°; O2-C3-C5-B6 85°; C3-C5-B6-C7 180°; C5-B6-C7-C8 -177°; B6-C7-C8-O9 61° | 1.33